## Conformers, calculated (isolated molecules, atoms numbered as in the SMILES, hydrogens last, ±0.1 kcal/mol)

### C[Si](C)(C)[C@H]1CC[C@H]2Sc3snnc3[C@H]21

conformer: shape, relative energy (kcal/mol)
1: C1-Si2-C5-C6 -60°, 0.00
2: C1-Si2-C5-C6 170°, 3.45

### C[Si](C)(C)[C@H]1CC[C@@H]2Sc3snnc3[C@H]12

1: C1-Si2-C5-C6 -61°, 0.00
2: C1-Si2-C5-C6 61°, 1.01